Relaxed molecules: computed positions (bohr); atoms in the order of the SMILES, hydrogens last

N=C(CC(=O)O)C1CCC1:

atom x y z
N1 -1.076 -3.419 0.647
C2 -0.558 -1.398 -0.557
C3 0.564 -1.535 -3.167
C4 1.601 -4.031 -4.178
O5 2.851 -4.046 -6.074
O6 1.021 -6.131 -2.932
C7 -0.999 1.220 0.415
C8 1.343 2.926 0.878
C9 -0.082 4.052 3.162
C10 -1.776 1.673 3.187
H11 -1.847 -3.061 2.368
H12 2.079 -0.151 -3.343
H13 -0.883 -0.926 -4.512
H14 0.083 -5.663 -1.387
H15 -2.298 2.191 -0.865
H16 1.922 4.191 -0.631
H17 2.955 1.794 1.483
H18 1.002 4.466 4.855
H19 -1.153 5.720 2.614
H20 -3.773 1.898 3.605
H21 -0.977 0.232 4.425

Double bonds: N1=C2, C4=O5

CC(=O)O[C@H]1C[C@H]1/C=C\C1CC1:

atom x y z
C1 -1.081 -0.101 -5.888
C2 -1.546 1.257 -3.450
O3 -0.301 2.967 -2.621
O4 -3.593 0.295 -2.256
C5 -4.008 1.288 0.180
C6 -5.520 -0.341 1.892
C7 -2.714 -0.025 2.347
C8 -1.002 -2.186 1.821
C9 1.514 -1.997 1.654
C10 2.984 0.351 1.871
C11 5.524 0.278 3.173
C12 5.393 0.570 0.362
H13 -2.834 -0.315 -6.937
H14 -0.365 -1.984 -5.464
H15 0.303 0.929 -6.992
H16 -4.201 3.316 0.226
H17 -6.102 -2.145 1.132
H18 -6.843 0.553 3.157
H19 -2.164 1.206 3.882
H20 -1.867 -4.023 1.566
H21 2.598 -3.705 1.312
H22 1.905 2.074 2.049
H23 6.132 -1.523 3.919
H24 6.056 1.898 4.289
H25 5.816 2.391 -0.449
H26 5.917 -1.035 -0.786

Double bonds: C2=O3, C8=C9

CC(=O)/C=C/C=C/C=C/C1CCC1:

atom x y z
C1 -4.998 -6.836 -7.009
C2 -2.903 -8.282 -5.722
O3 -2.533 -10.506 -6.198
C4 -1.290 -6.976 -3.869
C5 -1.559 -4.536 -3.197
C6 0.027 -3.279 -1.371
C7 -0.295 -0.840 -0.697
C8 1.256 0.448 1.143
C9 0.901 2.863 1.835
C10 2.437 4.226 3.739
C11 1.062 5.556 5.963
C12 3.020 7.710 5.781
C13 3.563 6.843 3.050
H14 -6.323 -6.085 -5.623
H15 -5.981 -8.104 -8.286
H16 -4.231 -5.245 -8.070
H17 0.180 -8.132 -3.039
H18 -3.047 -3.411 -4.047
H19 1.531 -4.373 -0.511
H20 -1.807 0.239 -1.566
H21 2.775 -0.630 2.005
H22 -0.627 3.926 0.965
H23 3.921 2.996 4.472
H24 0.887 4.520 7.729
H25 -0.803 6.199 5.366
H26 4.631 7.358 7.010
H27 2.363 9.634 6.068
H28 2.340 7.817 1.707
H29 5.498 6.895 2.361

Double bonds: C2=O3, C4=C5, C6=C7, C8=C9

CCCSCC=O:

atom x y z
C1 0.720 3.857 -2.656
C2 0.857 1.032 -2.123
C3 -1.604 0.071 -0.994
S4 -1.703 -3.301 -0.445
C5 0.561 -3.586 2.108
C6 -0.514 -2.205 4.335
O7 0.229 -0.159 5.023
H8 2.483 4.543 -3.464
H9 0.363 4.914 -0.926
H10 -0.795 4.284 -3.984
H11 1.258 -0.012 -3.854
H12 2.407 0.658 -0.816
H13 -2.037 1.061 0.762
H14 -3.171 0.409 -2.293
H15 2.400 -2.834 1.586
H16 0.697 -5.604 2.492
H17 -2.147 -3.125 5.247

Double bond: C6=O7

CC(=O)O/C=C(\C)S(C)(=O)=O:

atom x y z
C1 -2.492 -6.785 -1.613
C2 -2.043 -4.133 -2.477
O3 -2.318 -3.319 -4.565
O4 -1.240 -2.682 -0.474
C5 -0.852 -0.168 -0.941
C6 0.003 1.321 0.902
C7 0.612 0.540 3.549
S8 0.285 4.541 0.133
C9 3.585 5.032 -0.005
O10 -0.709 4.949 -2.351
O11 -0.659 5.958 2.240
H12 -3.043 -7.936 -3.215
H13 -3.974 -6.793 -0.190
H14 -0.785 -7.532 -0.744
H15 -1.306 0.492 -2.816
H16 2.623 0.758 3.949
H17 0.109 -1.431 3.834
H18 -0.424 1.712 4.883
H19 3.837 7.037 -0.370
H20 4.366 3.910 -1.535
H21 4.426 4.535 1.802

Double bonds: C2=O3, C5=C6, S8=O10, S8=O11

FC(F)(F)[C@H]1C[C@@H]1[C@@H]1CO1:

atom x y z
F1 0.999 -1.000 -5.731
C2 -0.890 0.125 -4.471
F3 -1.617 2.109 -5.862
F4 -2.827 -1.508 -4.433
C5 -0.098 0.894 -1.888
C6 -2.042 1.122 0.165
C7 -0.187 -1.015 0.208
C8 1.917 -1.020 2.075
C9 1.486 -0.432 4.738
O10 2.598 1.392 3.074
H11 1.443 2.230 -1.874
H12 -3.974 0.677 -0.307
H13 -1.755 2.644 1.490
H14 -0.908 -2.863 -0.287
H15 3.525 -2.198 1.596
H16 -0.414 0.018 5.347
H17 2.749 -1.176 6.163